# Calculated enthalpies of homolysis (gas phase, 298.15 K, some bonds left out, from a machine-learned potential, ±0.6 kcal/mol)

## CC(C)(C)C(O)=CC(=O)CC1CO1

bond  radicals formed                      enthalpy of homolysis (kcal/mol)
C-C   [CH3] + C[C](C)C(O)=CC(=O)CC1CO1     74.8
C-O   CC(C)(C)[C]=CC(=O)CC1CO1 + [OH]      118.7
C-C   [CH]=C(O)C(C)(C)C + O=[C]CC1CO1      109.7
C-C   CC(C)(C)C(O)=C[C]=O + [CH2]C1CO1     85.3
C-C   [CH2]C(=O)C=C(O)C(C)(C)C + [CH]1CO1  89.5
C-H   [CH2]C(C)(C)C(O)=CC(=O)CC1CO1 + [H]  102.4
O-H   CC(C)(C)C([O])=CC(=O)CC1CO1 + [H]    96.7
C-H   CC(C)(C)C(O)=[C]C(=O)CC1CO1 + [H]    115.7
C-H   CC(C)(C)C(O)=CC(=O)[CH]C1CO1 + [H]   90.0
C-H   CC(C)(C)C(O)=CC(=O)C[C]1CO1 + [H]    102.0
C-H   CC(C)(C)C(O)=CC(=O)CC1[CH]O1 + [H]   103.8

## CS(=O)(=O)OC1CCCC(C(=O)O)C1

bond  radicals formed                        enthalpy of homolysis (kcal/mol)
C-S   [CH3] + O=C(O)C1CCCC(O[S](=O)=O)C1     78.8
O-S   C[S](=O)=O + [O]C1CCCC(C(=O)O)C1       83.4
C-O   CS([O])(=O)=O + O=C(O)C1C[CH]CCC1      90.7
C-C   CS(=O)(=O)OC1C[CH]CCC1 + O=[C]O        92.2
C-O   CS(=O)(=O)OC1CCCC([C]=O)C1 + [OH]      109.6
C-H   [CH2]S(=O)(=O)OC1CCCC(C(=O)O)C1 + [H]  104.8
C-H   CS(=O)(=O)O[C]1CCCC(C(=O)O)C1 + [H]    97.6
C-H   CS(=O)(=O)OC1[CH]CCC(C(=O)O)C1 + [H]   99.8
C-H   CS(=O)(=O)OC1C[CH]CC(C(=O)O)C1 + [H]   99.3
C-H   CS(=O)(=O)OC1CC[CH]C(C(=O)O)C1 + [H]   99.8
C-H   CS(=O)(=O)OC1CCC[C](C(=O)O)C1 + [H]    91.4
O-H   CS(=O)(=O)OC1CCCC(C([O])=O)C1 + [H]    110.0
C-H   CS(=O)(=O)OC1[CH]C(C(=O)O)CCC1 + [H]   101.2

## NC(=O)CC=CCC(=O)O

bond  radicals formed              enthalpy of homolysis (kcal/mol)
C-N   [NH2] + O=[C]CC=CCC(=O)O     101.0
C-C   N[C]=O + [CH2]C=CCC(=O)O     75.0
C-C   [CH2]C(N)=O + [CH]=CCC(=O)O  100.2
C-C   [CH]=CCC(N)=O + [CH2]C(=O)O  99.6
C-C   [CH2]C=CCC(N)=O + O=[C]O     79.6
C-O   NC(=O)CC=CC[C]=O + [OH]      110.2
N-H   [NH]C(=O)CC=CCC(=O)O + [H]   114.4
C-H   NC(=O)[CH]C=CCC(=O)O + [H]   86.4
C-H   NC(=O)C[C]=CCC(=O)O + [H]    108.7
C-H   NC(=O)CC=[C]CC(=O)O + [H]    109.7
C-H   NC(=O)CC=C[CH]C(=O)O + [H]   83.7
O-H   NC(=O)CC=CCC([O])=O + [H]    110.4